**Heats of reaction, computed (gas phase, 298.15 K, machine-learned potential, ±0.8 kcal/mol)**

reaction: type | reaction enthalpy (kcal/mol)
CCc1ccc2cc(O)oc2c1 + O[N+](=O)[O-] = CCc1ccc2cc(O)oc2c1[N+](=O)[O-] + O: nitration of the aromatic ring with nitric acid | -24.7
CCc1ccc2cc(O)oc2c1 + C = CC + Cc1ccc2cc(O)oc2c1: exchange of groups with methane | 2.7
O=C(OCCl)c1cccc(-c2ccccc2)c1 + ClCl = O=C(OC(Cl)Cl)c1cccc(-c2ccccc2)c1 + Cl: chlorination of a saturated carbon | -25.5
O=C(OCCl)c1cccc(-c2ccccc2)c1 + ClCl = O=C(OCCl)c1cc(Cl)cc(-c2ccccc2)c1 + Cl: chlorination of the aromatic ring | -28.7
ON=CCC1CCCC1 + ClCl = ON=CCC1(Cl)CCCC1 + Cl: chlorination of a saturated carbon | -34.0
ON=CCC1CCCC1 + ClCl = ON=CC(Cl)C1CCCC1 + Cl: chlorination of a saturated carbon | -29.8